Proton affinities, calculated (gas phase, 298.15 K, ±2 kJ/mol)

**COc1nccc(OC(C)=O)n1**

ion formed	atom	proton affinity (kJ/mol)
COc1nc(OC(C)=O)cc[nH+]1	N	936
COc1nccc(OC(C)=O)[nH+]1	N	932
COc1nccc(OC(C)=[OH+])n1	O	817
C[OH+]c1nccc(OC(C)=O)n1	O	784

**COc1nccc(S)n1**

ion formed	atom	proton affinity (kJ/mol)
COc1nc(S)cc[nH+]1	N	933
COc1nccc(S)[nH+]1	N	912
C[OH+]c1nccc(S)n1	O	778
COc1nccc([SH2+])n1	S	758

**CS(=O)(=O)c1ccnc(C(F)(F)F)n1**

ion formed	atom	proton affinity (kJ/mol)
CS(=O)(=O)c1ccnc(C(F)(F)F)[nH+]1	N	829
CS(=O)(=O)c1cc[nH+]c(C(F)(F)F)n1	N	827
CS(=O)(=[OH+])c1ccnc(C(F)(F)F)n1	O	783

**CS(=O)(=O)c1ccnc(C2CC2)n1**

ion formed	atom	proton affinity (kJ/mol)
CS(=O)(=O)c1cc[nH+]c(C2CC2)n1	N	895
CS(=O)(=O)c1ccnc(C2CC2)[nH+]1	N	890
CS(=O)(=[OH+])c1ccnc(C2CC2)n1	O	831

**CS(=O)(=O)c1ccnc(C=O)n1**

ion formed	atom	proton affinity (kJ/mol)
CS(=O)(=O)c1ccnc(C=O)[nH+]1	N	859
CS(=O)(=O)c1cc[nH+]c(C=O)n1	N	859
CS(=O)(=[OH+])c1ccnc(C=O)n1	O	799
CS(=O)(=O)c1ccnc(C=[OH+])n1	O	792

**CS(=O)(=O)c1ccnc(S(C)(=O)=O)n1**

ion formed	atom	proton affinity (kJ/mol)
CS(=O)(=O)c1cc[nH+]c(S(C)(=O)=O)n1	N	853
CS(=O)(=O)c1ccnc(S(C)(=O)=O)[nH+]1	N	851
CS(=O)(=O)c1ccnc(S(C)(=O)=[OH+])n1	O	813
CS(=O)(=O)c1nccc(S(C)(=O)=[OH+])n1	O	795

**CS(=O)(=O)c1ccnc(S)n1**

ion formed	atom	proton affinity (kJ/mol)
CS(=O)(=O)c1ccnc(S)[nH+]1	N	868
CS(=O)(=O)c1cc[nH+]c(S)n1	N	862
CS(=O)(=[OH+])c1ccnc(S)n1	O	813
CS(=O)(=O)c1ccnc([SH2+])n1	S	738

**CS(=O)(=O)c1ccnc([N+](=O)[O-])n1**

ion formed	atom	proton affinity (kJ/mol)
CS(=O)(=O)c1cc[nH+]c([N+](=O)[O-])n1	N	816
CS(=O)(=O)c1ccnc([N+](=O)[O-])[nH+]1	N	815
CS(=O)(=[OH+])c1ccnc([N+](=O)[O-])n1	O	770